## Conformers, calculated (gas phase, atoms numbered as in the SMILES, hydrogens last, ±0.4 kJ/mol)

### CSc1ccc2ccccc2c1/N=C/c1cccc(C(F)(F)F)c1

conformer	shape	energy above the lowest (kJ/mol)
1	C1-S2-C3-C4 -115°; C11-C12-N13-C14 -118°; N13-C14-C15-C16 179°; C18-C19-C20-F21 -175°	0.0
2	C1-S2-C3-C4 -117°; C11-C12-N13-C14 -117°; N13-C14-C15-C16 179°; C18-C19-C20-F21 -144°	0.2
3	C1-S2-C3-C4 116°; C11-C12-N13-C14 118°; N13-C14-C15-C16 3°; C18-C19-C20-F21 24°	0.3

### CSc1ccc2ncccc2c1C=O

conformer	shape	energy above the lowest (kJ/mol)
1	C1-S2-C3-C4 -16°; C11-C12-C13-O14 -18°	0.0
2	C1-S2-C3-C4 -115°; C11-C12-C13-O14 23°	2.2
3	C1-S2-C3-C4 -143°; C11-C12-C13-O14 -152°	19.9

### CSc1ccc2nncc(F)c2c1

conformer	shape	energy above the lowest (kJ/mol)
1	C1-S2-C3-C4 178°	0.0
2	C1-S2-C3-C4 -2°	6.5